**Computed enthalpies of homolysis (isolated molecules, 298.15 K, ±1.9 kJ/mol)**

CCCC(N)O:

| bond | radicals formed | enthalpy of homolysis (kJ/mol) |
| --- | --- | --- |
| C-C | [CH2]CC + N[CH]O | 361 |
| C-N | CCC[CH]O + [NH2] | 371 |
| C-C | [CH2]C + [CH2]C(N)O | 373 |
| C-C | [CH3] + [CH2]CC(N)O | 374 |
| C-H | CCC[C](N)O + [H] | 393 |
| C-O | CCC[CH]N + [OH] | 395 |
| C-H | C[CH]CC(N)O + [H] | 411 |
| C-H | CC[CH]C(N)O + [H] | 419 |
| C-H | [CH2]CCC(N)O + [H] | 425 |
| N-H | CCCC([NH])O + [H] | 426 |
| O-H | CCCC(N)[O] + [H] | 442 |

CN(C)C(N)CCCO:

| bond | radicals formed | enthalpy of homolysis (kJ/mol) |
| --- | --- | --- |
| C-N | C[N]C + N[CH]CCCO | 318 |
| C-N | [CH3] + C[N]C(N)CCCO | 324 |
| C-N | CN(C)[CH]CCCO + [NH2] | 351 |
| C-C | CN(C)[CH]N + [CH2]CCO | 355 |
| C-C | [CH2]CC(N)N(C)C + [CH2]O | 372 |
| C-H | CN(C)[C](N)CCCO + [H] | 384 |
| C-C | [CH2]C(N)N(C)C + [CH2]CO | 385 |
| C-H | CN(C)C(N)CC[CH]O + [H] | 392 |
| C-H | [CH2]N(C)C(N)CCCO + [H] | 396 |
| C-O | [CH2]CCC(N)N(C)C + [OH] | 406 |
| C-H | CN(C)C(N)[CH]CCO + [H] | 410 |
| C-H | CN(C)C(N)C[CH]CO + [H] | 413 |
| N-H | CN(C)C([NH])CCCO + [H] | 425 |
| O-H | CN(C)C(N)CCC[O] + [H] | 453 |